Electron affinities of radicals, calculated (gas phase, 298.15 K, ±0.02 eV)

radical	anion	electron affinity (eV)
C[C](N)S(C)=O	C[C-](N)S(C)=O	0.957
[CH2]S(=O)C(C)N	[CH2-]S(=O)C(C)N	1.821
CSC[N]c1cccc(C(C)(C)C)c1	CSC[N-]c1cccc(C(C)(C)C)c1	1.981
CP(C)CCCCC[O]	CP(C)CCCCC[O-]	2.016
COC(=O)NC(=S)[N]N(C)C	COC(=O)NC(=S)[N-]N(C)C	2.453
O=S(=O)([C]1CSc2cnccc21)c1ccccc1	O=S(=O)(c1ccccc1)[C-]1CSc2cnccc21	2.669
COC(=O)[N]C(=S)NN(C)C	COC(=O)[N-]C(=S)NN(C)C	2.891
C#CCNS(=O)(=O)[CH]C(F)(F)F	C#CCNS(=O)(=O)[CH-]C(F)(F)F	3.146
ClC1=CC(c2ccccc2)=N[N]1	Clc1cc(-c2ccccc2)n[n-]1	3.221
O=C(O)[CH]C(=O)CCCO	O=C(O)[CH-]C(=O)CCCO	3.258
COc1coc(C([NH])=O)n1	COc1coc(C([NH-])=O)n1	3.262
C#CC[N]S(=O)(=O)CC(F)(F)F	C#CC[N-]S(=O)(=O)CC(F)(F)F	3.637
[C]#CCNS(=O)(=O)CC(F)(F)F	[C-]#CCNS(=O)(=O)CC(F)(F)F	3.875
[O]C(=O)CC(=O)CCCO	O=C([O-])CC(=O)CCCO	4.044